## Calculated bonds broken and formed (isolated molecules, 298.15 K, bond dissociation enthalpies in kcal/mol, machine-learned potential, ±0.5 kcal/mol)

C#CC=CC(C=O)SC + hydrogen bromide (Br) -> bromoacetylene (C#CBr) + C=CC(C=O)SC: ΔH 19.7 kcal/mol
  broken: C-C in C#CC=CC(C=O)SC 139.1, Br-H in hydrogen bromide (Br) 87.2
  formed: C-Br in bromoacetylene (C#CBr) 95.3, C-H in C=CC(C=O)SC 111.3